**Effects of one substituent (computed, gas phase, 298.15 K, ±2 kJ/mol)**

Bond dissociation enthalpy:

substituent: molecule, product, bond dissociation enthalpy (kJ/mol)
isopropyl: CC(C)CO[SiH2]C=O, CC(C)CO[SiH]C=O + [H], 373.1
4-nitrophenyl: O=C[SiH2]OCc1ccc([N+](=O)[O-])cc1, O=C[SiH]OCc1ccc([N+](=O)[O-])cc1 + [H], 373.3
H: CO[SiH2]C=O, CO[SiH]C=O + [H], 374.2
chloromethyl: O=C[SiH2]OCCCl, O=C[SiH]OCCCl + [H], 375.0
carbamoyl: NC(=O)CO[SiH2]C=O, NC(=O)CO[SiH]C=O + [H], 377.8
phenoxy: O=C[SiH2]OCOc1ccccc1, O=C[SiH]OCOc1ccccc1 + [H], 379.7

substituent: molecule, product, bond dissociation enthalpy (kJ/mol)
cyclobutyl: C=CCCC(C=C)C1CCC1, C=C[CH]CC(C=C)C1CCC1 + [H], 357.9
methoxy: C=CCCC(C=C)OC, C=C[CH]CC(C=C)OC + [H], 359.2
bromo: C=CCCC(Br)C=C, C=C[CH]CC(Br)C=C + [H], 359.6
4-aminophenyl: C=CCCC(C=C)c1ccc(N)cc1, C=C[CH]CC(C=C)c1ccc(N)cc1 + [H], 359.9
2-oxopropyl: C=CCCC(C=C)CC(C)=O, C=C[CH]CC(C=C)CC(C)=O + [H], 360.7
phenoxy: C=CCCC(C=C)Oc1ccccc1, C=C[CH]CC(C=C)Oc1ccccc1 + [H], 361.0
2-furyl: C=CCCC(C=C)c1ccco1, C=C[CH]CC(C=C)c1ccco1 + [H], 361.8
trifluoromethyl: C=CCCC(C=C)C(F)(F)F, C=C[CH]CC(C=C)C(F)(F)F + [H], 363.2

Deprotonation enthalpy:

substituent: molecule, product, deprotonation enthalpy (kJ/mol)
cyano: CN(C)COC(=O)C(N)C#N, CN(C)COC(=O)C([NH-])C#N, 1546.0
acetyl: CC(=O)C(N)C(=O)OCN(C)C, CC(=O)C([NH-])C(=O)OCN(C)C, 1567.7
hydroxy: CN(C)COC(=O)C(N)O, CN(C)COC(=O)C([NH-])O, 1574.2
formyl: CN(C)COC(=O)C(N)C=O, CN(C)COC(=O)C([NH-])C=O, 1584.3
aminomethyl: CN(C)COC(=O)C(N)CN, CN(C)COC(=O)C([NH-])CN, 1588.8
dimethylamino: CN(C)COC(=O)C(N)N(C)C, CN(C)COC(=O)C([NH-])N(C)C, 1592.1
cyclopropyl: CN(C)COC(=O)C(N)C1CC1, CN(C)COC(=O)C([NH-])C1CC1, 1598.2
benzyl: CN(C)COC(=O)C(N)Cc1ccccc1, CN(C)COC(=O)C([NH-])Cc1ccccc1, 1600.6